Relaxed molecules: computed positions (Å); atoms in no particular order

C1: at (0.402, -1.538, 0.556)
N2: at (-0.987, 1.607, -0.731)
H3: at (-1.387, -2.309, -0.097)
C4: at (0.903, 3.295, -0.461)
C5: at (0.320, -0.232, 0.209)
C6: at (-0.846, 0.371, -0.370)
H7: at (-1.727, -0.244, -0.535)
H8: at (1.320, -1.902, 0.995)
H9: at (1.181, 0.395, 0.380)
N10: at (-0.581, -2.486, 0.473)
H11: at (1.658, 4.035, -0.369)
C12: at (0.041, 2.454, -0.566)
H13: at (-0.300, -3.446, 0.516)

Bonds of each atom but hydrogen, with their lengths:
C1: C5 1.354, H8 1.081, N10 1.368
N2: C6 1.295, C12 1.342
C4: H11 1.061, C12 1.209
C5: C1 1.354, C6 1.435, H9 1.079
C6: N2 1.295, C5 1.435, H7 1.087
N10: C1 1.368, H3 1.003, H13 1.001
C12: N2 1.342, C4 1.209

Double bonds: C1=C5, N2=C6
Triple bond: C4#C12

SMILES: C#C/N=C\C=C/N

Atoms in the order of the SMILES: C4, C12, N2, C6, C5, C1, N10

---

C1: at (-0.059, 0.191, 0.670)
H2: at (-1.655, 1.139, 1.616)
H3: at (1.289, -2.287, -0.114)
O4: at (0.282, 0.010, -1.673)
H5: at (-1.953, 0.395, -1.324)
C6: at (1.738, -1.321, -0.357)
H7: at (2.271, -1.416, -1.299)
H8: at (-1.850, 2.105, -0.925)
C9: at (-2.083, 1.119, -0.531)
C10: at (2.660, -0.956, 0.713)
C11: at (0.606, -0.307, -0.548)
N12: at (3.371, -0.642, 1.569)
C13: at (-1.246, 0.816, 0.667)
H14: at (0.441, 0.021, 1.613)
Cl15: at (-3.810, 1.136, -0.074)

Bonds of each atom but hydrogen, with their lengths:
C1: C11 1.474, C13 1.341, H14 1.081
O4: C11 1.213
C6: H3 1.093, H7 1.086, C10 1.459, C11 1.532
C9: H5 1.082, H8 1.087, C13 1.493, Cl15 1.787
C10: C6 1.459, N12 1.156
C11: C1 1.474, O4 1.213, C6 1.532
N12: C10 1.156
C13: C1 1.341, H2 1.083, C9 1.493
Cl15: C9 1.787

Double bonds: C1=C13, O4=C11
Triple bond: C10#N12

SMILES: N#CCC(=O)/C=C\CCl

Atoms in the order of the SMILES: N12, C10, C6, C11, O4, C1, C13, C9, Cl15

---

H1: at (-2.339, -0.712, 0.888)
H2: at (2.115, 0.753, 0.861)
O3: at (0.939, -1.962, -0.063)
H4: at (-2.042, -0.951, -0.847)
C5: at (0.817, -0.759, 0.033)
C6: at (-1.605, -1.028, 0.150)
H7: at (-1.535, 1.500, 0.664)
N8: at (-0.426, -0.184, 0.254)
H9: at (0.219, 1.780, 0.466)
H10: at (2.881, -0.433, -0.210)
C11: at (1.997, 0.175, -0.054)
H12: at (1.881, 0.869, -0.887)
H13: at (-1.311, -2.054, 0.334)
Br14: at (-0.955, 1.808, -1.736)
C15: at (-0.633, 1.200, 0.145)

Bonds of each atom but hydrogen, with their lengths:
O3: C5 1.213
C5: O3 1.213, N8 1.387, C11 1.507
C6: H1 1.088, H4 1.091, N8 1.454, H13 1.083
N8: C5 1.387, C6 1.454, C15 1.404
C11: H2 1.089, C5 1.507, H10 1.084, H12 1.090
Br14: C15 2.003
C15: H7 1.083, N8 1.404, H9 1.080, Br14 2.003

Double bond: O3=C5

SMILES: CC(=O)N(C)CBr

Atoms in the order of the SMILES: C11, C5, O3, N8, C6, C15, Br14

---

C1: at (-0.143, 0.313, 0.025)
H2: at (1.651, 2.838, -1.386)
H3: at (0.154, -1.801, 3.325)
C4: at (-1.128, 1.096, 0.635)
H5: at (-0.116, -0.194, 2.615)
N6: at (-0.065, 4.519, -0.259)
H7: at (-0.537, -1.446, -2.006)
C8: at (-1.117, 2.479, 0.525)
Cl9: at (-2.117, -1.259, 3.261)
H10: at (1.741, -2.203, -2.593)
C11: at (-0.172, -1.167, 0.107)
H12: at (-1.894, 3.062, 1.003)
H13: at (-0.951, 4.975, -0.113)
C14: at (0.865, 2.352, -0.821)
C15: at (0.327, -3.335, -1.291)
H16: at (-0.460, -2.918, 1.220)
C17: at (-0.365, -1.840, 1.254)
C18: at (0.033, -1.868, -1.189)
C19: at (0.843, 0.970, -0.717)
H20: at (-0.104, -3.863, -2.127)
C21: at (1.418, -2.343, -1.572)
H22: at (2.189, -2.237, -0.822)
H23: at (0.403, -3.913, -0.384)
C24: at (-0.117, 3.127, -0.201)
H25: at (-1.925, 0.615, 1.185)
H26: at (1.610, 0.389, -1.213)
C27: at (-0.431, -1.233, 2.607)
H28: at (0.408, 4.886, -1.068)

Bonds of each atom but hydrogen, with their lengths:
C1: C4 1.398, C11 1.483, C19 1.398
C4: C1 1.398, C8 1.387, H25 1.081
N6: H13 1.007, C24 1.394, H28 1.006
C8: C4 1.387, H12 1.083, C24 1.395
Cl9: C27 1.809
C11: C1 1.483, C17 1.344, C18 1.488
C14: H2 1.083, C19 1.386, C24 1.396
C15: C18 1.500, H20 1.079, C21 1.501, H23 1.078
C17: C11 1.344, H16 1.083, C27 1.484
C18: H7 1.082, C11 1.488, C15 1.500, C21 1.513
C19: C1 1.398, C14 1.386, H26 1.083
C21: H10 1.080, C15 1.501, C18 1.513, H22 1.081
C24: N6 1.394, C8 1.395, C14 1.396
C27: H3 1.086, H5 1.086, Cl9 1.809, C17 1.484

Double bond: C11=C17
Aromatic bonds: C1:C4, C1:C19, C4:C8, C8:C24, C14:C19, C14:C24

SMILES: Nc1ccc(/C(=C\CCl)C2CC2)cc1

Atoms in the order of the SMILES: N6, C24, C14, C19, C1, C11, C17, C27, Cl9, C18, C15, C21, C4, C8

---

O1: at (-1.142, 0.302, -0.768)
H2: at (2.367, -0.549, 0.279)
H3: at (1.620, 1.615, -0.124)
C4: at (-0.276, 1.172, -0.687)
H5: at (-1.354, -1.320, -0.252)
H6: at (0.299, 3.240, -0.971)
O7: at (-1.502, -2.278, -0.075)
C8: at (0.514, -0.838, 1.317)
N9: at (0.264, -2.195, 1.467)
H10: at (-1.119, 2.694, -1.892)
C11: at (1.304, -0.474, 0.055)
C12: at (-0.643, -2.784, 0.799)
O13: at (0.227, -0.002, 2.137)
C14: at (-0.590, 2.615, -0.947)
H15: at (-0.786, -3.849, 0.930)
H16: at (1.075, -1.181, -0.741)
H17: at (-1.254, 2.964, -0.159)
N18: at (1.000, 0.867, -0.372)

Bonds of each atom but hydrogen, with their lengths:
O1: C4 1.230
C4: O1 1.230, C14 1.499, N18 1.349
O7: H5 0.985, C12 1.326
C8: N9 1.388, C11 1.533, O13 1.206
N9: C8 1.388, C12 1.271
C11: H2 1.089, C8 1.533, H16 1.089, N18 1.440
C12: O7 1.326, N9 1.271, H15 1.083
O13: C8 1.206
C14: C4 1.499, H6 1.087, H10 1.086, H17 1.088
N18: H3 1.003, C4 1.349, C11 1.440

Double bonds: O1=C4, C8=O13, N9=C12

SMILES: CC(=O)NCC(=O)/N=C\O

Atoms in the order of the SMILES: C14, C4, O1, N18, C11, C8, O13, N9, C12, O7

---

H1: at (-0.129, -1.715, -4.710)
H2: at (2.187, 0.857, 3.907)
C3: at (1.529, 0.129, 3.425)
H4: at (0.103, -1.076, 1.430)
C5: at (1.745, 1.870, 1.610)
H6: at (2.498, -1.532, 4.418)
H7: at (-1.656, -1.809, -5.590)
C8: at (0.495, -0.112, 1.128)
H9: at (-0.265, 1.003, 4.284)
H10: at (1.880, 3.295, 0.010)
P11: at (-2.027, -1.383, -3.228)
C12: at (0.217, 0.343, -0.161)
H13: at (-0.992, -0.225, -5.143)
C14: at (2.249, -1.218, 3.405)
H15: at (0.456, -0.281, 5.262)
C16: at (-0.588, -0.508, -1.047)
H17: at (-4.096, -0.181, -2.794)
C18: at (1.483, 2.339, 0.323)
C19: at (-3.463, -0.321, -3.669)
H20: at (1.615, -1.989, 2.965)
C21: at (0.241, 0.041, 4.243)
H22: at (0.540, 1.954, -1.557)
H23: at (-4.051, -0.819, -4.439)
H24: at (2.338, 2.466, 2.291)
C25: at (-1.065, -0.192, -2.259)
H26: at (-0.445, -0.682, 3.801)
C27: at (1.254, 0.637, 2.029)
C28: at (-1.112, -1.261, -4.821)
H29: at (-0.877, 0.792, -2.684)
H30: at (-3.148, 0.656, -4.041)
H31: at (-0.812, -1.497, -0.656)
C32: at (0.726, 1.585, -0.558)
H33: at (3.168, -1.165, 2.825)

Bonds of each atom but hydrogen, with their lengths:
C3: H2 1.093, C14 1.527, C21 1.528, C27 1.511
C5: C18 1.395, H24 1.082, C27 1.392
C8: H4 1.084, C12 1.395, C27 1.396
P11: C19 1.840, C25 1.812, C28 1.841
C12: C8 1.395, C16 1.469, C32 1.400
C14: C3 1.527, H6 1.089, H20 1.091, H33 1.088
C16: C12 1.469, C25 1.340, H31 1.087
C18: C5 1.395, H10 1.081, C32 1.385
C19: P11 1.840, H17 1.089, H23 1.089, H30 1.092
C21: C3 1.528, H9 1.088, H15 1.090, H26 1.090
C25: P11 1.812, C16 1.340, H29 1.088
C27: C3 1.511, C5 1.392, C8 1.396
C28: H1 1.088, H7 1.090, P11 1.841, H13 1.092
C32: C12 1.400, C18 1.385, H22 1.081

Double bond: C16=C25
Aromatic bonds: C5:C18, C5:C27, C8:C12, C8:C27, C12:C32, C18:C32

SMILES: CC(C)c1cccc(/C=C/P(C)C)c1

Atoms in the order of the SMILES: C14, C3, C21, C27, C5, C18, C32, C12, C16, C25, P11, C19, C28, C8

---

C1: at (-0.493, -0.278, -1.087)
C2: at (-2.091, 2.413, -1.779)
C3: at (-1.868, -1.950, -1.937)
H4: at (-0.641, 0.191, 2.301)
H5: at (-2.677, -1.903, -1.208)
H6: at (-2.282, -2.220, -2.903)
C7: at (2.668, -0.444, 2.794)
H8: at (-1.613, 2.821, -2.669)
O9: at (-0.369, -1.053, 0.032)
S10: at (-0.901, 2.382, -0.442)
C11: at (2.943, -1.085, 1.591)
H12: at (1.078, 1.089, -0.510)
C13: at (0.360, -0.175, 2.133)
C14: at (1.380, 0.006, 3.063)
N15: at (-1.216, -0.653, -2.056)
H16: at (-2.459, 1.407, -1.965)
H17: at (3.942, -1.442, 1.380)
H18: at (-2.888, 3.073, -1.444)
H19: at (0.407, 1.333, -2.142)
C20: at (0.655, -0.815, 0.939)
H21: at (2.120, -1.785, -0.280)
H22: at (1.164, 0.504, 3.996)
H23: at (-1.174, -2.724, -1.608)
C24: at (1.931, -1.280, 0.657)
C25: at (0.176, 1.060, -1.115)
H26: at (3.455, -0.296, 3.520)
O27: at (-1.606, 1.827, 0.738)

Bonds of each atom but hydrogen, with their lengths:
C1: O9 1.367, N15 1.266, C25 1.496
C2: H8 1.090, S10 1.790, H16 1.087, H18 1.088
C3: H5 1.090, H6 1.085, N15 1.457, H23 1.090
C7: C11 1.391, C14 1.391, H26 1.081
O9: C1 1.367, C20 1.388
S10: C2 1.790, C25 1.833, O27 1.482
C11: C7 1.391, H17 1.082, C24 1.391
C13: H4 1.079, C14 1.392, C20 1.386
C14: C7 1.391, C13 1.392, H22 1.079
N15: C1 1.266, C3 1.457
C20: O9 1.388, C13 1.386, C24 1.387
C24: C11 1.391, C20 1.387, H21 1.081
C25: C1 1.496, S10 1.833, H12 1.086, H19 1.087
O27: S10 1.482

Double bonds: C1=N15, S10=O27
Aromatic bonds: C7:C11, C7:C14, C11:C24, C13:C14, C13:C20, C20:C24

SMILES: C/N=C(/C[S@@](C)=O)Oc1ccccc1

Atoms in the order of the SMILES: C3, N15, C1, C25, S10, C2, O27, O9, C20, C24, C11, C7, C14, C13

---

H1: at (3.063, 0.196, -1.485)
H2: at (-0.873, -1.007, 3.043)
H3: at (-2.376, 0.806, 2.063)
H4: at (0.047, 0.847, 1.740)
C5: at (0.130, -0.100, -0.141)
C6: at (-0.540, -1.051, -1.090)
H7: at (-1.097, -1.980, 1.595)
H8: at (-2.603, -0.174, 0.621)
C9: at (-1.965, 0.583, 1.079)
H10: at (-0.693, -2.021, -0.618)
C11: at (-0.484, -1.198, 2.042)
H12: at (0.027, -1.213, -2.001)
H13: at (-2.019, 1.487, 0.473)
H14: at (0.534, -1.573, 2.138)
N15: at (2.213, 2.907, -2.792)
H16: at (-1.524, -0.675, -1.374)
H17: at (1.620, -0.152, -2.418)
C18: at (2.046, 0.534, -1.690)
C19: at (2.141, 1.857, -2.316)
C20: at (-0.527, 0.084, 1.210)
C21: at (1.245, 0.586, -0.417)
H22: at (1.635, 1.260, 0.336)

Bonds of each atom but hydrogen, with their lengths:
C5: C6 1.501, C20 1.514, C21 1.338
C6: C5 1.501, H10 1.090, H12 1.085, H16 1.091
C9: H3 1.089, H8 1.091, H13 1.090, C20 1.528
C11: H2 1.091, H7 1.090, H14 1.089, C20 1.529
N15: C19 1.155
C18: H1 1.091, H17 1.087, C19 1.467, C21 1.505
C19: N15 1.155, C18 1.467
C20: H4 1.092, C5 1.514, C9 1.528, C11 1.529
C21: C5 1.338, C18 1.505, H22 1.083

Double bond: C5=C21
Triple bond: N15#C19

SMILES: C/C(=C\CC#N)C(C)C

Atoms in the order of the SMILES: C6, C5, C21, C18, C19, N15, C20, C9, C11